## Enthalpies of homolysis of CN(CC#N)N=O, computed (gas phase, 298.15 K, ±1.8 kJ/mol)

bond: radicals formed | enthalpy of homolysis (kJ/mol)
- C-N: methyl radical, [CH3] + N#CC[N]N=O | 292.8
- C-N: C[N]N=O + [CH2]C#N | 238.9
- C-C: [CH2]N(C)N=O + [C]#N | 437.1
- N-N: C[N]CC#N + [N]=O | 184.2
- C-H: [CH2]N(CC#N)N=O + hydrogen atom, [H] | 382.4
- C-H: CN([CH]C#N)N=O + hydrogen atom, [H] | 344.2